Calculated geometry (isolated molecules, Å, at the energy minimum):

35
C11H18N4O2
O -1.917 -0.271 -0.201
N 3.028 -2.728 -1.290
H -2.276 2.952 2.495
H -4.101 0.979 0.140
H -0.708 0.354 2.205
C -0.793 -0.725 -0.927
H 1.400 1.557 0.431
H -2.041 1.530 -1.188
H 3.404 -2.571 -2.205
H 1.394 -1.175 -3.051
H 0.587 1.707 -1.124
C -2.162 1.863 2.598
C 0.520 1.246 -0.134
H -2.253 1.606 3.650
H 2.748 -4.411 1.318
C 2.174 -1.976 -0.563
O -3.232 1.212 1.939
H -0.848 -1.812 -0.943
H 0.553 -0.721 0.719
C -3.262 1.525 0.565
N 1.681 -0.771 -0.980
C 0.506 -0.270 -0.269
H 1.447 0.529 -2.585
N 3.386 -3.847 -0.587
C 1.867 -0.450 -2.381
C -0.822 1.425 2.034
H -3.428 2.602 0.428
H -0.845 -0.353 -1.960
N 1.935 -2.564 0.598
H -0.012 1.937 2.557
H -0.819 2.826 0.422
H 2.932 -0.398 -2.614
C -0.761 1.738 0.541
C 2.701 -3.688 0.522
C -1.984 1.144 -0.158
SMILES: CN(c1ncn[nH]1)[C@@H]1CO[C@H]2COCC[C@H]2C1

43
C16H19N7O
C -0.531 0.729 0.148
C -1.851 1.978 1.936
H -2.513 -0.329 -1.034
H -1.824 2.867 2.565
H 1.268 4.141 -3.032
N 0.220 -0.768 2.377
H -1.999 1.116 2.591
C 2.669 2.255 -0.819
C 1.511 3.376 -2.316
H 1.521 0.196 0.487
H -0.071 -1.812 -4.366
C -2.238 -1.073 -0.292
H -1.106 1.082 -0.707
C 1.218 -3.103 -1.692
H -3.114 -1.364 0.284
H 3.446 4.004 -1.751
C 1.452 1.665 -1.026
C 0.896 0.439 -0.373
C 0.371 -0.690 -2.592
O -2.967 2.141 1.070
N -1.224 -0.492 0.582
C 0.321 -1.848 -3.358
C -1.012 -3.060 2.916
C 0.877 -0.759 -1.295
H 1.550 -4.077 -1.354
H 0.265 1.706 1.909
N -1.454 -2.388 1.866
H 3.490 2.003 -0.174
C 0.551 -1.551 3.393
N 2.694 3.347 -1.654
H 0.027 0.252 -2.997
H 1.715 -2.119 0.151
C -0.537 1.854 1.187
H -1.861 -1.959 -0.802
H -0.345 2.783 0.648
N 0.735 2.380 -1.964
C 1.312 -2.003 -0.847
N 0.729 -3.048 -2.933
H 1.371 -1.211 4.013
H -1.513 -3.995 3.133
H -3.232 1.272 0.764
N -0.014 -2.711 3.732
C -0.806 -1.227 1.629
SMILES: CN(c1ncncn1)[C@@H](CCO)[C@@H](c1ccncc1)c1c[nH]cn1

38
C13H17N7S
N -2.340 -1.464 -1.946
H 2.426 0.310 -2.525
N 0.367 -1.035 -2.074
H 2.815 0.285 0.643
C 1.876 0.033 0.144
C -0.632 -1.586 2.314
H 0.392 -2.978 -2.780
H 2.302 2.076 -2.620
N -1.535 -2.431 -2.415
H 3.523 1.341 -1.590
S -2.921 0.839 -0.815
C 1.690 2.519 0.019
H -1.318 2.104 -2.397
C -1.748 -0.749 2.438
H 2.031 -0.875 -0.430
H 0.968 2.583 0.832
H 0.277 2.826 -2.447
H -0.758 3.063 -1.025
H -3.929 -0.042 -0.797
C -0.415 -0.063 -1.642
C 1.532 1.220 -0.777
N 0.345 -1.405 1.323
H 2.693 2.554 0.441
C -0.453 2.351 -1.789
H 0.248 -3.362 3.144
C -0.564 -2.652 3.188
C -1.820 -0.318 -1.556
N -2.611 -1.918 4.222
N -2.696 -0.912 3.355
N 0.112 1.133 -1.204
H 0.537 0.584 1.842
C -1.581 -2.759 4.131
H -1.900 0.072 1.750
H 1.571 3.396 -0.613
C 2.503 1.233 -1.958
C 0.841 -0.238 1.185
C -0.242 -2.176 -2.430
H -1.583 -3.559 4.858
SMILES: CN(c1ncnnc1S)C(C)(C)C/C=N/c1ccnnc1

38
C13H17N7S
C 2.470 0.130 1.476
S -0.721 -0.378 4.380
H -2.064 -0.504 -2.895
C 2.790 1.944 -1.991
C 0.277 -0.346 1.791
C 2.005 -0.476 -2.662
H -3.345 0.258 -0.934
C 1.478 1.815 -2.436
H 0.254 -0.961 -0.916
C -2.984 -0.216 -0.022
H -1.537 1.917 0.802
C -1.073 -0.354 -2.470
N 3.645 0.931 -1.869
H 3.185 2.908 -1.703
C -1.590 -1.873 1.787
N 3.245 -0.289 -2.231
H -2.613 -1.751 2.137
H -1.220 -1.927 -1.074
C -0.813 -0.914 -1.104
H -0.051 1.572 -0.099
N 1.255 -0.084 0.944
H -1.577 -2.597 0.969
C 1.046 0.543 -2.752
H 0.123 -0.149 5.394
H 1.753 -1.491 -2.942
H -3.316 -1.253 -0.030
H -1.001 -2.289 2.598
C -1.121 1.396 -0.061
C -1.462 -0.090 0.041
N -0.259 0.303 -3.201
H -3.440 0.293 0.827
H 0.818 2.667 -2.508
H -1.570 1.813 -0.962
C 0.568 -0.294 3.188
N 1.792 -0.092 3.633
N -1.015 -0.597 1.357
H 3.277 0.331 0.782
N 2.790 0.102 2.755
SMILES: CN(c1ncnnc1S)C(C)(C)C/C=N\c1ccnnc1